Calculated proton affinities (isolated molecules, 298.15 K, ±0.5 kcal/mol)

**CC1CCC(N)(CN)C1**

{"ion_formed": "CC1CCC([NH3+])(CN)C1", "atom": "N", "proton_affinity_kcal_per_mol": 233.1}
{"ion_formed": "CC1CCC(N)(C[NH3+])C1", "atom": "N", "proton_affinity_kcal_per_mol": 230.4}

**FC(F)C1CCCOC1**

{"ion_formed": "FC(F)C1CCC[OH+]C1", "atom": "O", "proton_affinity_kcal_per_mol": 192.6}